## Bond dissociation enthalpies, computed (gas phase, 298.15 K, ±2 kJ/mol)

### NCC1CCNC1

bond	radicals formed	bond dissociation enthalpy (kJ/mol)
C-C	[CH2]N + [CH]1CCNC1	333
C-N	[NH2] + [CH2]C1CCNC1	359
C-H	NCC1C[CH]NC1 + [H]	378
C-H	NCC1[CH]NCC1 + [H]	378
C-H	N[CH]C1CCNC1 + [H]	378
N-H	NCC1CC[N]C1 + [H]	383
C-H	NC[C]1CCNC1 + [H]	402
C-H	NCC1[CH]CNC1 + [H]	405
N-H	[NH]CC1CCNC1 + [H]	413

### C#CNC(=O)N[Si](C)(C)C

bond	radicals formed	bond dissociation enthalpy (kJ/mol)
C-N	C#C[NH] + C[Si](C)(C)N[C]=O	333
N-H	C#C[N]C(=O)N[Si](C)(C)C + [H]	390
C-Si	C#CNC(=O)N[Si](C)C + [CH3]	396
C-H	C#CNC(=O)N[Si]([CH2])(C)C + [H]	425
C-N	C#CN[C]=O + C[Si](C)(C)[NH]	465
N-H	C#CNC(=O)[N][Si](C)(C)C + [H]	470
C-H	[C]#CNC(=O)N[Si](C)(C)C + [H]	500
N-Si	C#CNC([NH])=O + C[Si](C)C	502
C-N	[C]#C + C[Si](C)(C)NC([NH])=O	523

### CCc1cccc2cc[nH]c12

bond	radicals formed	bond dissociation enthalpy (kJ/mol)
C-C	[CH3] + [CH2]c1cccc2cc[nH]c12	320
C-H	C[CH]c1cccc2cc[nH]c12 + [H]	363
N-H	CCc1cccc2c1[N]C=C2 + [H]	382
C-H	[CH2]Cc1cccc2cc[nH]c12 + [H]	422
C-C	[CH2]C + [c]1cccc2cc[nH]c12	432
C-H	CCc1[c]ccc2cc[nH]c12 + [H]	472
C-H	CCc1c[c]cc2cc[nH]c12 + [H]	472
C-H	CCc1cc[c]c2cc[nH]c12 + [H]	474
C-H	CCc1cccc2c[c][nH]c12 + [H]	498
C-H	CCc1cccc2[c]c[nH]c12 + [H]	501

### CC(=O)OC1CC(Br)CCC1=O

bond	radicals formed	bond dissociation enthalpy (kJ/mol)
C-Br	CC(=O)OC1C[CH]CCC1=O + [Br]	297
C-O	CC([O])=O + O=C1[CH]CC(Br)CC1	339
C-H	CC(=O)O[C]1CC(Br)CCC1=O + [H]	378
C-H	CC(=O)OC1CC(Br)C[CH]C1=O + [H]	393
C-C	[CH3] + O=[C]OC1CC(Br)CCC1=O	401
C-H	CC(=O)OC1CC(Br)[CH]CC1=O + [H]	402
C-H	CC(=O)OC1[CH]C(Br)CCC1=O + [H]	407
C-H	CC(=O)OC1C[C](Br)CCC1=O + [H]	411
C-H	[CH2]C(=O)OC1CC(Br)CCC1=O + [H]	413
C-O	C[C]=O + [O]C1CC(Br)CCC1=O	415

### CC(=O)NN1CCOC(c2ccccc2)C1

bond	radicals formed	bond dissociation enthalpy (kJ/mol)
N-N	CC([NH])=O + c1ccc(C2C[N]CCO2)cc1	299
C-N	C[C]=O + [NH]N1CCOC(c2ccccc2)C1	319
N-H	CC(=O)[N]N1CCOC(c2ccccc2)C1 + [H]	353
C-H	CC(=O)NN1CCO[C](c2ccccc2)C1 + [H]	366
C-C	[CH3] + O=[C]NN1CCOC(c2ccccc2)C1	367
C-H	CC(=O)NN1[CH]COC(c2ccccc2)C1 + [H]	397
C-H	CC(=O)NN1[CH]C(c2ccccc2)OCC1 + [H]	399
C-H	CC(=O)NN1C[CH]OC(c2ccccc2)C1 + [H]	407
C-H	[CH2]C(=O)NN1CCOC(c2ccccc2)C1 + [H]	411
C-C	CC(=O)NN1C[CH]OCC1 + [c]1ccccc1	428
C-H	CC(=O)NN1CCOC(c2c[c]ccc2)C1 + [H]	471
C-H	CC(=O)NN1CCOC(c2cc[c]cc2)C1 + [H]	472
C-H	CC(=O)NN1CCOC(c2[c]cccc2)C1 + [H]	475

### CC(C)CC(=O)N(C)C

bond	radicals formed	bond dissociation enthalpy (kJ/mol)
C-C	C[CH]C + [CH2]C(=O)N(C)C	356
C-C	[CH2]C(C)C + CN(C)[C]=O	356
C-N	C[N]C(=O)CC(C)C + [CH3]	369
C-C	[CH3] + C[CH]CC(=O)N(C)C	371
C-N	CC(C)C[C]=O + C[N]C	376
C-H	[CH2]N(C)C(=O)CC(C)C + [H]	383
C-H	CC(C)[CH]C(=O)N(C)C + [H]	397
C-H	C[C](C)CC(=O)N(C)C + [H]	405
C-H	[CH2]C(C)CC(=O)N(C)C + [H]	425

### C1CCC2NCC2OC1

bond	radicals formed	bond dissociation enthalpy (kJ/mol)
C-H	C1CC[C]2NCC2OC1 + [H]	392
N-H	C1CCC2[N]CC2OC1 + [H]	393
C-H	[CH]1NC2CCCCOC12 + [H]	393
C-H	C1CCC2NC[C]2OC1 + [H]	399
C-H	[CH]1CCCC2NCC2O1 + [H]	403
C-H	[CH]1CCOC2CNC2C1 + [H]	411
C-H	[CH]1CCCOC2CNC12 + [H]	413
C-H	[CH]1CCC2NCC2OC1 + [H]	417